A relaxed molecule: calculated positions (Å); atoms in the order of the SMILES, hydrogens last

O=[N+]([O-])c1ccc(C/N=C/B(O)O)cc1

atom	x (Å)	y (Å)	z (Å)
O1	-2.615	-2.765	-3.394
N2	-1.667	-2.011	-3.560
O3	-1.305	-1.574	-4.642
C4	-0.909	-1.598	-2.371
C5	0.168	-0.739	-2.530
C6	0.879	-0.357	-1.403
C7	0.517	-0.827	-0.139
C8	1.284	-0.387	1.080
N9	1.033	1.025	1.339
C10	0.538	1.346	2.473
B11	0.271	2.881	2.727
O12	0.553	3.772	1.748
O13	-0.237	3.271	3.921
C14	-0.573	-1.684	-0.016
C15	-1.297	-2.081	-1.133
H16	0.431	-0.390	-3.516
H17	1.719	0.316	-1.500
H18	1.012	-1.009	1.939
H19	2.353	-0.499	0.896
H20	0.317	0.580	3.224
H21	0.900	3.300	0.982
H22	-0.363	4.222	3.968
H23	-0.861	-2.047	0.962
H24	-2.143	-2.744	-1.059

Bonds of each atom but hydrogen, with their lengths:
O1: N2 1.223
N2: O1 1.223, O3 1.222, C4 1.469
O3: N2 1.222
C4: N2 1.469, C5 1.387, C15 1.384
C5: C4 1.387, C6 1.386, H16 1.079
C6: C5 1.386, C7 1.396, H17 1.081
C7: C6 1.396, C8 1.506, C14 1.392
C8: C7 1.506, N9 1.457, H18 1.095, H19 1.090
N9: C8 1.457, C10 1.278
C10: N9 1.278, B11 1.579, H20 1.095
B11: C10 1.579, O12 1.353, O13 1.355
O12: B11 1.353, H21 0.964
O13: B11 1.355, H22 0.960
C14: C7 1.392, C15 1.389, H23 1.082
C15: C4 1.384, C14 1.389, H24 1.077